One bond to hydrogen stretched or pressed: computed positions (nm) and forces (kJ/mol/nm, ±9); atoms in the order of the SMILES, hydrogens last

molecule,bond,relaxed length (nm),length (nm),"force on H, away from its neighbour (kJ/mol/nm)",energy above the relaxed shape (kJ/mol)
CC(=O)[C@@H]1CCC=C1F,C6–H17,0.1091,0.0960,6083,34.9

**CC(=O)[C@@H]1CCC=C1F**

atom x y z Fx Fy Fz
C1 0.1971 0.1635 0.0514 6 31 21
C2 0.0519 0.1275 0.0366 1 2 1
O3 -0.0355 0.1835 0.0988 6 -8 -2
C4 0.0193 0.0143 -0.0610 -13 -3 -28
C5 -0.1310 -0.0002 -0.0891 42 -60 -64
C6 -0.1821 -0.1107 0.0061 2367 -2276 -4782
C7 -0.0575 -0.1868 0.0420 67 -63 -50
C8 0.0493 -0.1182 0.0034 -7 4 4
F9 0.1769 -0.1546 0.0222 19 0 11
H10 0.2347 0.2019 -0.0435 -2 -3 -5
H11 0.2557 0.0748 0.0754 1 -13 -4
H12 0.2089 0.2387 0.1288 -3 -9 -11
H13 0.0791 0.0281 -0.1514 1 1 12
H14 -0.1832 0.0940 -0.0749 -10 4 10
H15 -0.1441 -0.0327 -0.1922 8 25 -1
H16 -0.2568 -0.1738 -0.0421 54 -42 -85
H17 -0.2227 -0.0732 0.0846 -2545 2405 4974
H18 -0.0546 -0.2811 0.0942 7 5 0